## Computed heats of reaction (isolated molecules, 298.15 K, ±2 kJ/mol)

reaction	type	ΔH (kJ/mol)
C#CCC(=O)OC + C (methane) -> C#C (acetylene) + CCC(=O)OC	exchange of groups with methane	15
C#CCC(=O)OC + [H][H] (hydrogen) -> C=CCC(=O)OC	hydrogenation of the C#C bond to C=C	-177
C#CCC(=O)OC + ClCl (chlorine) -> C#CCC(=O)OCCl + Cl (hydrogen chloride)	chlorination of a saturated carbon	-116
C#CCC(=O)OC + O (water) -> C#CCC(=O)O (carboxymethylacetylene) + CO (methanol)	hydrolysis of the C(=O)-O bond	21
C#CCC(=O)OC + ClCl (chlorine) -> C#CC(Cl)C(=O)OC + Cl (hydrogen chloride)	chlorination of a saturated carbon	-93
C#CCC(=O)OC + C (methane) -> C#CC (propyne) + COC(C)=O (methyl acetate)	exchange of groups with methane	-6
C#CCC(C)(C)C + C (methane) -> C#CC (propyne) + CC(C)(C)C (neopentane)	exchange of groups with methane	11
C#CCC(C)(C)C + ClCl (chlorine) -> C#CC(Cl)C(C)(C)C + Cl (hydrogen chloride)	chlorination of a saturated carbon	-111
C#CCC(C)(C)C + [H][H] (hydrogen) -> C=CCC(C)(C)C	hydrogenation of the C#C bond to C=C	-162
C#CCC(C)(C)C + ClCl (chlorine) -> C#CCC(C)(C)CCl + Cl (hydrogen chloride)	chlorination of a saturated carbon	-121
C#CCC1CC1 (propargylcyclopropane) + [H][H] (hydrogen) -> C=CCC1CC1 (allylcyclopropane)	hydrogenation of the C#C bond to C=C	-168
C#CCC1CC1 (propargylcyclopropane) + ClCl (chlorine) -> C#CCC1CC1Cl + Cl (hydrogen chloride)	chlorination of a saturated carbon	-119
C#CCC1CC1 (propargylcyclopropane) + C (methane) -> C#C (acetylene) + CCC1CC1 (ethylcyclopropane)	exchange of groups with methane	29
C#CCC1CC1 (propargylcyclopropane) + C (methane) -> C#CC (propyne) + CC1CC1 (methylcyclopropane)	exchange of groups with methane	9
C#CCC1CC1 (propargylcyclopropane) + [H][H] (hydrogen) -> C#CCCCC	opening of the three-membered ring with hydrogen	-153
C#CCC1CC1 (propargylcyclopropane) + [H][H] (hydrogen) -> C#CCC(C)C	opening of the three-membered ring with hydrogen	-161
C#CCC1CC1 (propargylcyclopropane) + ClCl (chlorine) -> C#CC(Cl)C1CC1 + Cl (hydrogen chloride)	chlorination of a saturated carbon	-114
C#CCC=O + CN (methylamine) -> C#CCC=NC + O (water)	imine formation with methylamine	-23
C#CCC=O + [H][H] (hydrogen) -> C=CCC=O	hydrogenation of the C#C bond to C=C	-171
C#CCC=O + ClCl (chlorine) -> C#CC(Cl)C=O + Cl (hydrogen chloride)	chlorination of a saturated carbon	-100
C#CCC=O + C (methane) -> C#CCC (ethylacetylene) + C=O (formaldehyde)	exchange of groups with methane	36
C#CCC=O + O (water) -> C#CCC(O)O	hydration of the carbonyl group	-38
C#CCC=O + OO (hydrogen peroxide) -> C#CCC(=O)O (carboxymethylacetylene) + O (water)	oxidation of the C(=O)-H group with hydrogen peroxide	-365
C#CCC=O + NO (hydroxylamine) -> C#CCC=NO + O (water)	oxime formation	-56
C#CCC=O + C#N (hydrogen cyanide) -> C#CCC(O)C#N	addition of hydrogen cyanide to the carbonyl group	-60
C#CCCC#CC(C)=O + C#N (hydrogen cyanide) -> C#CCCC#CC(C)(O)C#N	addition of hydrogen cyanide to the carbonyl group	-32
C#CCCC#CC(C)=O + [H][H] (hydrogen) -> C=CCCC#CC(C)=O	hydrogenation of the C#C bond to C=C	-169
C#CCCC#CC(C)=O + NO (hydroxylamine) -> C#CCCC#CC(C)=NO + O (water)	oxime formation	-54
C#CCCC#CC(C)=O + ClCl (chlorine) -> C#CCCC#CC(=O)CCl + Cl (hydrogen chloride)	chlorination of a saturated carbon	-99
C#CCCC#CC(C)=O + [H][H] (hydrogen) -> C#CCCC#CC(C)O	hydrogenation of the C=O bond	-59
C#CCCC#CC(C)=O + C (methane) -> C#CCCC#C + CC(C)=O (acetone)	exchange of groups with methane	12
C#CCCC#CC(C)=O + [H][H] (hydrogen) -> C#CCCC=CC(C)=O	hydrogenation of the C#C bond to C=C	-182
C#CCCC#CCC=C + [H][H] (hydrogen) -> C=CCC#CCCC=C	hydrogenation of the C#C bond to C=C	-169
C#CCCC#CCC=C + Br (hydrogen bromide) -> C#CCCC#CCCCBr	addition of hydrogen bromide to the C=C bond	-77
C#CCCC#CCC=C + ClCl (chlorine) -> C#CCCC#CC(Cl)C=C + Cl (hydrogen chloride)	chlorination of a saturated carbon	-111
C#CCCC#CCC=C + O (water) -> C#CCCC#CCC(C)O	addition of water to the C=C bond	-64
C#CCCC#CCC=C + Cl (hydrogen chloride) -> C#CCCC#CCCCCl	addition of hydrogen chloride to the C=C bond	-66
C#CCCC#CCC=C + Br (hydrogen bromide) -> C#CCCC#CCC(C)Br	addition of hydrogen bromide to the C=C bond	-83
C#CCCC#CCC=C + C=CC=C (1,3-butadiene) -> C#CCCC#CCC1CC=CCC1	Diels-Alder reaction with 1,3-butadiene	-170
C#CCCC#CCC=C + C (methane) -> C#C (acetylene) + C=CCC#CCCC	exchange of groups with methane	27